**Calculated conformers (gas phase, atoms numbered as in the SMILES, hydrogens last, ±0.004 eV)**

**CN[C@]1(Cl)CC[C@H](Cl)[C@H](/C=N/O)c2c(NC(C)=O)cccc21**

conformer: shape, ΔE (eV)
1: C1-N2-C3-Cl4 54°; C7-C9-C10-N11 138°; C10-N11-O12-H34 177°; C13-C14-N15-C16 148°; C14-N15-C16-C17 176°; hydrogen bond N15-H···N11 2.14 Å, 0.000
2: C1-N2-C3-Cl4 55°; C7-C9-C10-N11 139°; C10-N11-O12-H34 178°; C13-C14-N15-C16 147°; C14-N15-C16-C17 178°; hydrogen bond N15-H···N11 2.15 Å, 0.009
3: C1-N2-C3-Cl4 62°; C7-C9-C10-N11 12°; C10-N11-O12-H34 -179°; C13-C14-N15-C16 136°; C14-N15-C16-C17 -174°, 0.148
4: C1-N2-C3-Cl4 54°; C7-C9-C10-N11 126°; C10-N11-O12-H34 177°; C13-C14-N15-C16 145°; C14-N15-C16-C17 177°; hydrogen bond N15-H···N11 2.09 Å, 0.195
5: C1-N2-C3-Cl4 -176°; C7-C9-C10-N11 -148°; C10-N11-O12-H34 -177°; C13-C14-N15-C16 144°; C14-N15-C16-C17 179°; hydrogen bond N15-H···N11 2.29 Å, 0.251

**CN[C@]1(Cl)CC[C@H](Cl)[C@@H](/C=N\O)c2c(NC(C)=O)cccc21**

1: C1-N2-C3-Cl4 -46°; C7-C9-C10-N11 -110°; C10-N11-O12-H34 177°; C13-C14-N15-C16 -147°; C14-N15-C16-C17 176°; hydrogen bond N15-H···O12 1.97 Å, 0.000
2: C1-N2-C3-Cl4 -63°; C7-C9-C10-N11 26°; C10-N11-O12-H34 -175°; C13-C14-N15-C16 -139°; C14-N15-C16-C17 174°; hydrogen bond N15-H···O12 1.99 Å, 0.012
3: C1-N2-C3-Cl4 55°; C7-C9-C10-N11 -163°; C10-N11-O12-H34 -177°; C13-C14-N15-C16 -127°; C14-N15-C16-C17 169°, 0.111
4: C1-N2-C3-Cl4 56°; C7-C9-C10-N11 -157°; C10-N11-O12-H34 176°; C13-C14-N15-C16 -114°; C14-N15-C16-C17 -2°, 0.117
5: C1-N2-C3-Cl4 -50°; C7-C9-C10-N11 -169°; C10-N11-O12-H34 -177°; C13-C14-N15-C16 -134°; C14-N15-C16-C17 -176°; hydrogen bond N15-H···O12 1.94 Å, 0.121

**CN[C@]1(Cl)CC[C@@H](Cl)[C@@H](/C=N/O)c2c(NC(C)=O)cccc21**

1: C1-N2-C3-Cl4 -46°; C7-C9-C10-N11 -153°; C10-N11-O12-H34 179°; C13-C14-N15-C16 -149°; C14-N15-C16-C17 -175°; hydrogen bond N15-H···N11 2.08 Å, 0.000
2: C1-N2-C3-Cl4 63°; C7-C9-C10-N11 -157°; C10-N11-O12-H34 -178°; C13-C14-N15-C16 -134°; C14-N15-C16-C17 9°; hydrogen bond N15-H···N11 2.16 Å, 0.118
3: C1-N2-C3-Cl4 62°; C7-C9-C10-N11 -132°; C10-N11-O12-H34 -178°; C13-C14-N15-C16 -146°; C14-N15-C16-C17 -175°; hydrogen bond N15-H···N11 2.11 Å, 0.207
4: C1-N2-C3-Cl4 62°; C7-C9-C10-N11 -131°; C10-N11-O12-H34 -178°; C13-C14-N15-C16 -142°; C14-N15-C16-C17 180°; hydrogen bond N15-H···N11 2.12 Å, 0.210
5: C1-N2-C3-Cl4 -45°; C7-C9-C10-N11 -22°; C10-N11-O12-H34 -179°; C13-C14-N15-C16 -144°; C14-N15-C16-C17 -176°, 0.269

**C=CCCC(=O)C(=C)C**

1: C1-C2-C3-C4 -114°; C2-C3-C4-C5 -70°; C3-C4-C5-O6 -6°; C4-C5-C7-C8 1°, 0.000
2: C1-C2-C3-C4 116°; C2-C3-C4-C5 179°; C3-C4-C5-O6 -1°; C4-C5-C7-C8 1°, 0.002
3: C1-C2-C3-C4 0°; C2-C3-C4-C5 -180°; C3-C4-C5-O6 0°; C4-C5-C7-C8 0°, 0.008
4: C1-C2-C3-C4 -110°; C2-C3-C4-C5 74°; C3-C4-C5-O6 17°; C4-C5-C7-C8 -4°, 0.027
5: C1-C2-C3-C4 120°; C2-C3-C4-C5 178°; C3-C4-C5-O6 -93°; C4-C5-C7-C8 1°, 0.035

**C#C[C@H]1N[C@@H]1[S@](C)=O**

1: N4-C5-S6-C7 84°; hydrogen bond N4-H···O8 2.23 Å, 0.000
2: N4-C5-S6-C7 58°, 0.107
3: N4-C5-S6-C7 -158°, 0.154

**C#C[C@H]1N[C@@H]1[S@@](C)=O**

1: N4-C5-S6-C7 -146°, 0.000
2: N4-C5-S6-C7 76°, 0.080